Conformers, calculated (isolated molecules, atoms numbered as in the SMILES, hydrogens last, ±0.4 kJ/mol):

NCc1cnc(/C=N/[C@H]2NC[C@H]3CCO[C@]34CCC[C@H]4O2)o1

conformer,shape,ΔE (kJ/mol)
1,H23-N1-C2-C3 57°; N1-C2-C3-C4 -115°; N5-C6-C7-N8 179°; C7-N8-C9-N10 -126°,0.00
2,H23-N1-C2-C3 57°; N1-C2-C3-C4 -113°; N5-C6-C7-N8 -180°; C7-N8-C9-N10 -113°,2.44
3,H23-N1-C2-C3 -59°; N1-C2-C3-C4 -118°; N5-C6-C7-N8 179°; C7-N8-C9-N10 -116°,7.72
4,H23-N1-C2-C3 -171°; N1-C2-C3-C4 11°; N5-C6-C7-N8 178°; C7-N8-C9-N10 -129°,8.25
5,H23-N1-C2-C3 -72°; N1-C2-C3-C4 -14°; N5-C6-C7-N8 179°; C7-N8-C9-N10 -128°,8.33

NCc1cnc(/C=N/[C@H]2NC[C@H]3CCO[C@]34CCC[C@@H]4O2)o1

conformer,shape,ΔE (kJ/mol)
1,H23-N1-C2-C3 -56°; N1-C2-C3-C4 115°; N5-C6-C7-N8 179°; C7-N8-C9-N10 -135°,0.00
2,H23-N1-C2-C3 -60°; N1-C2-C3-C4 -114°; N5-C6-C7-N8 179°; C7-N8-C9-N10 -134°,0.03
3,H23-N1-C2-C3 -170°; N1-C2-C3-C4 11°; N5-C6-C7-N8 179°; C7-N8-C9-N10 -134°,4.06
4,H23-N1-C2-C3 177°; N1-C2-C3-C4 115°; N5-C6-C7-N8 180°; C7-N8-C9-N10 -133°,4.96

NCc1cnc(/C=N/[C@H]2NC[C@@H]3CCO[C@]34CCC[C@H]4O2)o1

conformer,shape,ΔE (kJ/mol)
1,H23-N1-C2-C3 56°; N1-C2-C3-C4 -115°; N5-C6-C7-N8 179°; C7-N8-C9-N10 -137°,0.00
2,H23-N1-C2-C3 -61°; N1-C2-C3-C4 -116°; N5-C6-C7-N8 179°; C7-N8-C9-N10 131°,0.72
3,H23-N1-C2-C3 61°; N1-C2-C3-C4 115°; N5-C6-C7-N8 179°; C7-N8-C9-N10 120°,1.27
4,H23-N1-C2-C3 -56°; N1-C2-C3-C4 113°; N5-C6-C7-N8 179°; C7-N8-C9-N10 -128°,2.74

NCc1cnc(/N=N/[C@H]2C[C@@H](F)C[C@@H]2NO)cc1CCO

conformer,shape,ΔE (kJ/mol)
1,H22-N1-C2-C3 -177°; N1-C2-C3-C4 -92°; N5-C6-N7-N8 -153°; N7-N8-C9-C10 139°; C13-C14-N15-O16 167°; hydrogen bond O21-H···N1 2.04 Å,0.00
2,H22-N1-C2-C3 61°; N1-C2-C3-C4 -108°; N5-C6-N7-N8 151°; N7-N8-C9-C10 121°; C13-C14-N15-O16 78°,8.36
3,H22-N1-C2-C3 -178°; N1-C2-C3-C4 114°; N5-C6-N7-N8 -39°; N7-N8-C9-C10 147°; C13-C14-N15-O16 -66°,9.75
4,H22-N1-C2-C3 58°; N1-C2-C3-C4 -109°; N5-C6-N7-N8 36°; N7-N8-C9-C10 157°; C13-C14-N15-O16 82°,11.64
5,H22-N1-C2-C3 60°; N1-C2-C3-C4 -109°; N5-C6-N7-N8 157°; N7-N8-C9-C10 -13°; C13-C14-N15-O16 171°,11.79

NCc1cnc(NO)cn1

conformer,shape,ΔE (kJ/mol)
1,H11-N1-C2-C3 -61°; N1-C2-C3-C4 124°; N5-C6-N7-O8 -150°; C6-N7-O8-H17 -126°,0.00
2,H11-N1-C2-C3 72°; N1-C2-C3-C4 21°; N5-C6-N7-O8 151°; C6-N7-O8-H17 125°,2.43
3,H11-N1-C2-C3 73°; N1-C2-C3-C4 21°; N5-C6-N7-O8 -150°; C6-N7-O8-H17 -125°,2.56
4,H11-N1-C2-C3 -174°; N1-C2-C3-C4 -119°; N5-C6-N7-O8 14°; C6-N7-O8-H17 -7°; hydrogen bond O8-H···N5 1.92 Å,8.65

NCc1cnc2c(C(=O)NC3(Cl)CNC3)cccc2n1

conformer,shape,ΔE (kJ/mol)
1,H21-N1-C2-C3 -168°; N1-C2-C3-C4 47°; C6-C7-C8-O9 176°; C7-C8-N10-C11 174°; C8-N10-C11-Cl12 -79°; hydrogen bond N10-H···N5 1.90 Å,0.00
2,H21-N1-C2-C3 59°; N1-C2-C3-C4 -173°; C6-C7-C8-O9 -175°; C7-C8-N10-C11 -175°; C8-N10-C11-Cl12 80°; hydrogen bond N10-H···N5 1.91 Å,1.26
3,H21-N1-C2-C3 51°; N1-C2-C3-C4 161°; C6-C7-C8-O9 -172°; C7-C8-N10-C11 -173°; C8-N10-C11-Cl12 80°; hydrogen bond N10-H···N5 1.90 Å,1.47
4,H21-N1-C2-C3 169°; N1-C2-C3-C4 -47°; C6-C7-C8-O9 -180°; C7-C8-N10-C11 -178°; C8-N10-C11-Cl12 179°; hydrogen bond N10-H···N5 1.88 Å,7.98
5,H21-N1-C2-C3 50°; N1-C2-C3-C4 162°; C6-C7-C8-O9 177°; C7-C8-N10-C11 180°; C8-N10-C11-Cl12 180°; hydrogen bond N10-H···N5 1.89 Å,8.95